Computed reaction enthalpies from bond strengths (gas phase, 298.15 K, bond dissociation enthalpies in kJ/mol, from a machine-learned potential, ±1.9 kJ/mol):

COC=CCOO + Cl → OOCC=CCl + CO; broken C-O in COC=CCOO 427.3, Cl-H in Cl 431.1; formed C-Cl in OOCC=CCl 398.7, O-H in CO 438.1; ΔH 858.4 - 836.8 = 21.6 kJ/mol